# Reaction thermochemistry, calculated (gas phase, 298.15 K, from a machine-learned potential, ±0.6 kcal/mol)

| reaction | ΔH (kcal/mol) |
| --- | --- |
| NNc1cnccc1O + ClCl -> NNc1cnc(Cl)cc1O + Cl | -30.7 |
| O=C1CC(Cl)CCN1Br + O -> O=C1CC(O)CCN1Br + Cl | 4.1 |